Calculated bonds broken and formed (isolated molecules, 298.15 K, bond dissociation enthalpies in kJ/mol, from a machine-learned potential, ±2 kJ/mol):

COCCSSC + ammonia, N → COCN + dimethyl disulfide, CSSC; broken C-C in COCCSSC 339, N-H in ammonia, N 449; formed C-N in COCN 368, C-H in dimethyl disulfide, CSSC 398; ΔH 788 - 766 = 22 kJ/mol

COCSSCC1CO1 + methane, C → methyloxirane, CC1CO1 + COCSSC; broken C-C in COCSSCC1CO1 382, C-H in methane, C 438; formed C-C in methyloxirane, CC1CO1 405, C-H in COCSSC 402; ΔH 820 - 807 = 13 kJ/mol

CP(C)CSSCC#N + methane, C → CSSCP(C)C + acetonitrile, CC#N; broken S-C in CP(C)CSSCC#N 209, C-H in methane, C 438; formed S-C in CSSCP(C)C 245, C-H in acetonitrile, CC#N 403; ΔH 647 - 648 = -1 kJ/mol